Enthalpies of homolysis, computed (isolated molecules, 298.15 K, from a machine-learned potential, ±2 kJ/mol)

Nc1ccc(C2CCC(F)C2=O)cc1

{"bond": "C-H", "radicals_formed": "Nc1[c]cc(C2CCC(F)C2=O)cc1 + [H] (hydrogen atom)", "enthalpy_of_homolysis_kj_per_mol": 474}
{"bond": "C-H", "radicals_formed": "Nc1c[c]c(C2CCC(F)C2=O)cc1 + [H] (hydrogen atom)", "enthalpy_of_homolysis_kj_per_mol": 467}
{"bond": "C-N", "radicals_formed": "[NH2] (amino radical) + O=C1C(F)CCC1c1cc[c]cc1", "enthalpy_of_homolysis_kj_per_mol": 437}
{"bond": "C-F", "radicals_formed": "Nc1ccc(C2CC[CH]C2=O)cc1 + [F] (fluorine atom)", "enthalpy_of_homolysis_kj_per_mol": 423}
{"bond": "C-H", "radicals_formed": "Nc1ccc(C2C[CH]C(F)C2=O)cc1 + [H] (hydrogen atom)", "enthalpy_of_homolysis_kj_per_mol": 417}
{"bond": "C-H", "radicals_formed": "Nc1ccc(C2[CH]CC(F)C2=O)cc1 + [H] (hydrogen atom)", "enthalpy_of_homolysis_kj_per_mol": 411}
{"bond": "C-C", "radicals_formed": "Nc1cc[c]cc1 + O=C1[CH]CCC1F", "enthalpy_of_homolysis_kj_per_mol": 391}
{"bond": "N-H", "radicals_formed": "[NH]c1ccc(C2CCC(F)C2=O)cc1 + [H] (hydrogen atom)", "enthalpy_of_homolysis_kj_per_mol": 380}
{"bond": "C-H", "radicals_formed": "Nc1ccc(C2CC[C](F)C2=O)cc1 + [H] (hydrogen atom)", "enthalpy_of_homolysis_kj_per_mol": 367}
{"bond": "C-H", "radicals_formed": "Nc1ccc([C]2CCC(F)C2=O)cc1 + [H] (hydrogen atom)", "enthalpy_of_homolysis_kj_per_mol": 318}

OCCC1CCC2CCOCC2C1

{"bond": "O-H", "radicals_formed": "[O]CCC1CCC2CCOCC2C1 + [H] (hydrogen atom)", "enthalpy_of_homolysis_kj_per_mol": 444}
{"bond": "C-H", "radicals_formed": "OCCC1CCC2[CH]COCC2C1 + [H] (hydrogen atom)", "enthalpy_of_homolysis_kj_per_mol": 425}
{"bond": "C-H", "radicals_formed": "OCCC1C[CH]C2CCOCC2C1 + [H] (hydrogen atom)", "enthalpy_of_homolysis_kj_per_mol": 418}
{"bond": "C-H", "radicals_formed": "OC[CH]C1CCC2CCOCC2C1 + [H] (hydrogen atom)", "enthalpy_of_homolysis_kj_per_mol": 417}
{"bond": "C-H", "radicals_formed": "OCCC1[CH]C2COCCC2CC1 + [H] (hydrogen atom)", "enthalpy_of_homolysis_kj_per_mol": 417}
{"bond": "C-H", "radicals_formed": "OCCC1[CH]CC2CCOCC2C1 + [H] (hydrogen atom)", "enthalpy_of_homolysis_kj_per_mol": 415}
{"bond": "C-H", "radicals_formed": "OCCC1CCC2CCOC[C]2C1 + [H] (hydrogen atom)", "enthalpy_of_homolysis_kj_per_mol": 413}
{"bond": "C-H", "radicals_formed": "OCCC1CCC2C[CH]OCC2C1 + [H] (hydrogen atom)", "enthalpy_of_homolysis_kj_per_mol": 411}
{"bond": "C-H", "radicals_formed": "OCCC1CC[C]2CCOCC2C1 + [H] (hydrogen atom)", "enthalpy_of_homolysis_kj_per_mol": 410}
{"bond": "C-H", "radicals_formed": "OCC[C]1CCC2CCOCC2C1 + [H] (hydrogen atom)", "enthalpy_of_homolysis_kj_per_mol": 404}
{"bond": "C-H", "radicals_formed": "OCCC1CCC2CCO[CH]C2C1 + [H] (hydrogen atom)", "enthalpy_of_homolysis_kj_per_mol": 403}
{"bond": "C-H", "radicals_formed": "O[CH]CC1CCC2CCOCC2C1 + [H] (hydrogen atom)", "enthalpy_of_homolysis_kj_per_mol": 396}
{"bond": "C-O", "radicals_formed": "[OH] (hydroxyl radical) + [CH2]CC1CCC2CCOCC2C1", "enthalpy_of_homolysis_kj_per_mol": 393}
{"bond": "C-C", "radicals_formed": "[CH2]CO + [CH]1CCC2CCOCC2C1", "enthalpy_of_homolysis_kj_per_mol": 371}
{"bond": "C-C", "radicals_formed": "[CH2]O + [CH2]C1CCC2CCOCC2C1", "enthalpy_of_homolysis_kj_per_mol": 361}